## Conformers (computed, isolated molecules, atoms numbered as in the SMILES, hydrogens last, machine-learned potential, ±0.1 kcal/mol)

### CC/C=C\C=N/c1ccc(C)cc1

conformer: shape | relative energy (kcal/mol)
- 1: C1-C2-C3-C4 -119°; C3-C4-C5-N6 -177°; C5-N6-C7-C8 -120° | 0.00
- 2: C1-C2-C3-C4 -120°; C3-C4-C5-N6 -173°; C5-N6-C7-C8 -125° | 0.03
- 3: C1-C2-C3-C4 -112°; C3-C4-C5-N6 174°; C5-N6-C7-C8 123° | 0.09
- 4: C1-C2-C3-C4 -121°; C3-C4-C5-N6 -180°; C5-N6-C7-C8 -72° | 0.11

### CC/C=C\C=N\c1ccc(C)cc1

- 1: C1-C2-C3-C4 -113°; C3-C4-C5-N6 179°; C5-N6-C7-C8 -42° | 0.00
- 2: C1-C2-C3-C4 112°; C3-C4-C5-N6 -180°; C5-N6-C7-C8 -141° | 0.02
- 3: C1-C2-C3-C4 -89°; C3-C4-C5-N6 15°; C5-N6-C7-C8 -43° | 2.12
- 4: C1-C2-C3-C4 -140°; C3-C4-C5-N6 -20°; C5-N6-C7-C8 -42° | 2.38

### O=[N+]([O-])c1cccc2ccc(CO)cc12

- 1: O1-N2-C4-C5 -35°; C10-C11-C12-O13 -55°; C11-C12-O13-H23 -60° | 0.00
- 2: O1-N2-C4-C5 -144°; C10-C11-C12-O13 -37°; C11-C12-O13-H23 174° | 0.98
- 3: O1-N2-C4-C5 38°; C10-C11-C12-O13 -176°; C11-C12-O13-H23 -175° | 1.28
- 4: O1-N2-C4-C5 143°; C10-C11-C12-O13 87°; C11-C12-O13-H23 -53° | 1.55

### C=CN(C(=O)c1ccncn1)c1cnccc1C=O

- 1: C1-C2-N3-C4 -173°; C2-N3-C4-O5 6°; N3-C4-C6-C7 -143°; C2-N3-C12-C13 -94°; C16-C17-C18-O19 2° | 0.00
- 2: C1-C2-N3-C4 167°; C2-N3-C4-O5 -4°; N3-C4-C6-C7 145°; C2-N3-C12-C13 -77°; C16-C17-C18-O19 -8° | 1.04
- 3: C1-C2-N3-C4 170°; C2-N3-C4-O5 -6°; N3-C4-C6-C7 151°; C2-N3-C12-C13 100°; C16-C17-C18-O19 174° | 2.58
- 4: C1-C2-N3-C4 167°; C2-N3-C4-O5 -168°; N3-C4-C6-C7 -136°; C2-N3-C12-C13 -85°; C16-C17-C18-O19 179° | 3.13

### NC[C@H](S)CC(=O)O

- 1: H9-N1-C2-C3 159°; N1-C2-C3-S4 61°; C2-C3-S4-H14 -71°; C2-C3-C5-C6 -70°; C3-C5-C6-O7 -9° | 0.00
- 2: H9-N1-C2-C3 -167°; N1-C2-C3-S4 -175°; C2-C3-S4-H14 171°; C2-C3-C5-C6 -170°; C3-C5-C6-O7 9° | 0.39
- 3: H9-N1-C2-C3 -179°; N1-C2-C3-S4 -64°; C2-C3-S4-H14 -66°; C2-C3-C5-C6 64°; C3-C5-C6-O7 3° | 0.79
- 4: H9-N1-C2-C3 165°; N1-C2-C3-S4 62°; C2-C3-S4-H14 -82°; C2-C3-C5-C6 85°; C3-C5-C6-O7 134°; hydrogen bond O8-H···N1 1.73 Å | 0.81
- 5: H9-N1-C2-C3 -149°; N1-C2-C3-S4 65°; C2-C3-S4-H14 -51°; C2-C3-C5-C6 -66°; C3-C5-C6-O7 -16° | 0.86

### CO[P@](C)(=O)OCCCO

- 1: C1-O2-P3-C4 176°; O2-P3-O6-C7 161°; P3-O6-C7-C8 -112°; O6-C7-C8-C9 64°; C7-C8-C9-O10 57°; hydrogen bond O10-H···O5 1.88 Å | 0.00
- 2: C1-O2-P3-C4 -59°; O2-P3-O6-C7 78°; P3-O6-C7-C8 113°; O6-C7-C8-C9 -64°; C7-C8-C9-O10 -57°; hydrogen bond O10-H···O5 1.89 Å | 1.85
- 3: C1-O2-P3-C4 -57°; O2-P3-O6-C7 84°; P3-O6-C7-C8 111°; O6-C7-C8-C9 -80°; C7-C8-C9-O10 70°; hydrogen bond O10-H···O5 1.86 Å | 3.92
- 4: C1-O2-P3-C4 97°; O2-P3-O6-C7 80°; P3-O6-C7-C8 177°; O6-C7-C8-C9 62°; C7-C8-C9-O10 -75° | 5.25
- 5: C1-O2-P3-C4 88°; O2-P3-O6-C7 -50°; P3-O6-C7-C8 130°; O6-C7-C8-C9 -61°; C7-C8-C9-O10 -58° | 5.68